Enthalpies of homolysis (calculated, isolated molecules, 298.15 K, some bonds left out, from a machine-learned potential, ±1.9 kJ/mol):

**CN(C)c1csnn1**

| bond | radicals formed | enthalpy of homolysis (kJ/mol) |
| --- | --- | --- |
| C-N | methyl radical ([CH3]) + C[N]c1csnn1 | 302 |
| C-H | [CH2]N(C)c1csnn1 + hydrogen atom ([H]) | 387 |
| C-N | C[N]C + [c]1csnn1 | 424 |
| C-H | CN(C)c1[c]snn1 + hydrogen atom ([H]) | 458 |

**CN(C)c1nc(F)no1**

| bond | radicals formed | enthalpy of homolysis (kJ/mol) |
| --- | --- | --- |
| C-N | methyl radical ([CH3]) + C[N]c1nc(F)no1 | 332 |
| C-H | [CH2]N(C)c1nc(F)no1 + hydrogen atom ([H]) | 392 |
| C-N | C[N]C + Fc1n[c]on1 | 476 |
| C-F | CN(C)c1n[c]no1 + fluorine atom ([F]) | 545 |

**CN(C)c1ncn[nH]1**

| bond | radicals formed | enthalpy of homolysis (kJ/mol) |
| --- | --- | --- |
| N-H | CN(C)C1=NC=N[N]1 + hydrogen atom ([H]) | 365 |
| C-H | [CH2]N(C)c1ncn[nH]1 + hydrogen atom ([H]) | 391 |
| C-N | C[N]C + [c]1ncn[nH]1 | 440 |
| C-H | CN(C)c1n[c]n[nH]1 + hydrogen atom ([H]) | 494 |

**CN(C)c1ncncn1**

| bond | radicals formed | enthalpy of homolysis (kJ/mol) |
| --- | --- | --- |
| C-N | methyl radical ([CH3]) + C[N]c1ncncn1 | 370 |
| C-H | [CH2]N(C)c1ncncn1 + hydrogen atom ([H]) | 385 |
| C-N | C[N]C + [c]1ncncn1 | 446 |
| C-H | CN(C)c1n[c]ncn1 + hydrogen atom ([H]) | 448 |

**CN(C)c1ncns1**

| bond | radicals formed | enthalpy of homolysis (kJ/mol) |
| --- | --- | --- |
| C-H | [CH2]N(C)c1ncns1 + hydrogen atom ([H]) | 385 |
| C-N | C[N]C + [c]1ncns1 | 433 |
| C-H | CN(C)c1n[c]ns1 + hydrogen atom ([H]) | 469 |

**CN(C)c1ncsn1**

| bond | radicals formed | enthalpy of homolysis (kJ/mol) |
| --- | --- | --- |
| C-N | methyl radical ([CH3]) + C[N]c1ncsn1 | 329 |
| C-H | [CH2]N(C)c1ncsn1 + hydrogen atom ([H]) | 386 |
| C-N | C[N]C + [c]1ncsn1 | 436 |
| C-H | CN(C)c1n[c]sn1 + hydrogen atom ([H]) | 469 |

**CN(C)c1nnc(N)s1**

| bond | radicals formed | enthalpy of homolysis (kJ/mol) |
| --- | --- | --- |
| C-N | methyl radical ([CH3]) + C[N]c1nnc(N)s1 | 284 |
| N-H | CN(C)c1nnc([NH])s1 + hydrogen atom ([H]) | 350 |
| C-N | C[N]C + Nc1nn[c]s1 | 416 |
| C-N | CN(C)c1nn[c]s1 + amino radical ([NH2]) | 441 |

**CN(C)c1nnc[nH]1**

| bond | radicals formed | enthalpy of homolysis (kJ/mol) |
| --- | --- | --- |
| C-N | methyl radical ([CH3]) + C[N]c1nnc[nH]1 | 288 |
| N-H | CN(C)C1=NN=C[N]1 + hydrogen atom ([H]) | 335 |
| C-H | [CH2]N(C)c1nnc[nH]1 + hydrogen atom ([H]) | 393 |
| C-N | C[N]C + [c]1nnc[nH]1 | 436 |
| C-H | CN(C)c1nn[c][nH]1 + hydrogen atom ([H]) | 492 |